Calculated electron affinities of radicals (gas phase, 298.15 K, from a machine-learned potential, ±0.6 kcal/mol)

| radical | anion | electron affinity (kcal/mol) |
| --- | --- | --- |
| C#Cc1ccc2c(c1)[N]C=C2C(C)(C)C | C#Cc1ccc2c(C(C)(C)C)c[n-]c2c1 | 60.4 |
| [C]#Cc1ccc2c(C(C)(C)C)c[nH]c2c1 | [C-]#Cc1ccc2c(C(C)(C)C)c[nH]c2c1 | 68.3 |